Reaction enthalpies from bond strengths (calculated, isolated molecules, 298.15 K, bond dissociation enthalpies in kJ/mol, ±3 kJ/mol):

CC#CCC(C(=O)O)N(C)C + BrBr (bromine) → CC#CBr + CN(C)C(CBr)C(=O)O
Broken: C-C in CC#CCC(C(=O)O)N(C)C 522, Br-Br in BrBr (bromine) 192
Formed: C-Br in CC#CBr 400, C-Br in CN(C)C(CBr)C(=O)O 293
ΔH = 714 - 693 = 21 kJ/mol

CC(C)c1cc2cccc(C#N)c2[nH]1 + C (methane) → CC(C)C (isobutane) + N#Cc1cccc2cc[nH]c12
Broken: C-C in CC(C)c1cc2cccc(C#N)c2[nH]1 460, C-H in C (methane) 438
Formed: C-C in CC(C)C (isobutane) 369, C-H in N#Cc1cccc2cc[nH]c12 501
ΔH = 898 - 870 = 28 kJ/mol

O=S(=O)(NCO)c1cccc(C2CC2)c1 + C (methane) → CS(=O)(=O)c1cccc(C2CC2)c1 + NCO
Broken: S-N in O=S(=O)(NCO)c1cccc(C2CC2)c1 316, C-H in C (methane) 438
Formed: S-C in CS(=O)(=O)c1cccc(C2CC2)c1 301, N-H in NCO 424
ΔH = 754 - 725 = 29 kJ/mol